**Computed enthalpies of homolysis (isolated molecules, 298.15 K, ±2 kJ/mol)**

**CC(C)CC(=O)c1cccc(-c2ccccc2)c1**

{"bond": "C-C", "radicals_formed": "[CH3] + C[CH]CC(=O)c1cccc(-c2ccccc2)c1", "enthalpy_of_homolysis_kj_per_mol": 370}
{"bond": "C-C", "radicals_formed": "C[CH]C + [CH2]C(=O)c1cccc(-c2ccccc2)c1", "enthalpy_of_homolysis_kj_per_mol": 346}
{"bond": "C-C", "radicals_formed": "[CH2]C(C)C + O=[C]c1cccc(-c2ccccc2)c1", "enthalpy_of_homolysis_kj_per_mol": 354}
{"bond": "C-C", "radicals_formed": "CC(C)C[C]=O + [c]1cccc(-c2ccccc2)c1", "enthalpy_of_homolysis_kj_per_mol": 409}
{"bond": "C-C", "radicals_formed": "CC(C)CC(=O)c1c[c]ccc1 + [c]1ccccc1", "enthalpy_of_homolysis_kj_per_mol": 494}
{"bond": "C-H", "radicals_formed": "[CH2]C(C)CC(=O)c1cccc(-c2ccccc2)c1 + [H]", "enthalpy_of_homolysis_kj_per_mol": 426}
{"bond": "C-H", "radicals_formed": "C[C](C)CC(=O)c1cccc(-c2ccccc2)c1 + [H]", "enthalpy_of_homolysis_kj_per_mol": 404}
{"bond": "C-H", "radicals_formed": "CC(C)[CH]C(=O)c1cccc(-c2ccccc2)c1 + [H]", "enthalpy_of_homolysis_kj_per_mol": 385}
{"bond": "C-H", "radicals_formed": "CC(C)CC(=O)c1[c]ccc(-c2ccccc2)c1 + [H]", "enthalpy_of_homolysis_kj_per_mol": 469}
{"bond": "C-H", "radicals_formed": "CC(C)CC(=O)c1c[c]cc(-c2ccccc2)c1 + [H]", "enthalpy_of_homolysis_kj_per_mol": 471}
{"bond": "C-H", "radicals_formed": "CC(C)CC(=O)c1cc[c]c(-c2ccccc2)c1 + [H]", "enthalpy_of_homolysis_kj_per_mol": 471}
{"bond": "C-H", "radicals_formed": "CC(C)CC(=O)c1cccc(-c2[c]cccc2)c1 + [H]", "enthalpy_of_homolysis_kj_per_mol": 470}
{"bond": "C-H", "radicals_formed": "CC(C)CC(=O)c1cccc(-c2c[c]ccc2)c1 + [H]", "enthalpy_of_homolysis_kj_per_mol": 471}
{"bond": "C-H", "radicals_formed": "CC(C)CC(=O)c1cccc(-c2cc[c]cc2)c1 + [H]", "enthalpy_of_homolysis_kj_per_mol": 473}
{"bond": "C-H", "radicals_formed": "CC(C)CC(=O)c1[c]c(-c2ccccc2)ccc1 + [H]", "enthalpy_of_homolysis_kj_per_mol": 466}

**COC1CN(C(C)=O)CCO1**

{"bond": "C-O", "radicals_formed": "[CH3] + CC(=O)N1CCOC([O])C1", "enthalpy_of_homolysis_kj_per_mol": 353}
{"bond": "C-O", "radicals_formed": "C[O] + CC(=O)N1C[CH]OCC1", "enthalpy_of_homolysis_kj_per_mol": 386}
{"bond": "C-N", "radicals_formed": "COC1C[N]CCO1 + C[C]=O", "enthalpy_of_homolysis_kj_per_mol": 385}
{"bond": "C-C", "radicals_formed": "COC1CN([C]=O)CCO1 + [CH3]", "enthalpy_of_homolysis_kj_per_mol": 366}
{"bond": "C-H", "radicals_formed": "[CH2]OC1CN(C(C)=O)CCO1 + [H]", "enthalpy_of_homolysis_kj_per_mol": 407}
{"bond": "C-H", "radicals_formed": "CO[C]1CN(C(C)=O)CCO1 + [H]", "enthalpy_of_homolysis_kj_per_mol": 405}
{"bond": "C-H", "radicals_formed": "COC1[CH]N(C(C)=O)CCO1 + [H]", "enthalpy_of_homolysis_kj_per_mol": 391}
{"bond": "C-H", "radicals_formed": "[CH2]C(=O)N1CCOC(OC)C1 + [H]", "enthalpy_of_homolysis_kj_per_mol": 416}
{"bond": "C-H", "radicals_formed": "COC1CN(C(C)=O)[CH]CO1 + [H]", "enthalpy_of_homolysis_kj_per_mol": 395}
{"bond": "C-H", "radicals_formed": "COC1CN(C(C)=O)C[CH]O1 + [H]", "enthalpy_of_homolysis_kj_per_mol": 414}